Geometry and vibrations, computed (gas phase, Å, at the energy minimum)

**Nc1cc(CO)ccc1Cc1nnns1, C9H10N4OS**

Harmonic vibrations (cm^-1): 26, 38, 48, 84, 125, 174, 212, 245, 258, 288, 340, 346, 407, 429, 447, 474, 523, 557, 572, 598, 639, 663, 692, 712, 715, 758, 763, 805, 827, 892, 927, 942, 956, 976, 1006, 1052, 1074, 1104, 1136, 1176, 1187, 1211, 1229, 1271, 1286, 1313, 1320, 1341, 1353, 1383, 1422, 1464, 1475, 1486, 1512, 1550, 1629, 1664, 1694, 3025, 3059, 3089, 3119, 3163, 3173, 3188, 3512, 3639, 3832
Zero-point energy: 5.182 eV
Entropy at 298.15 K (vibrations below 60 cm^-1 counted as 60): 485.3 J/(mol K)
Rotational constants (GHz): 1.158, 0.276, 0.262

25
Nc1cc(CO)ccc1Cc1nnns1 C9H10N4OS
C -0.5543 -1.1168 1.0798
C 0.1995 -0.6344 -1.5313
H 1.5055 -2.7977 2.4231
C 0.3632 -3.4511 0.9980
H -1.6139 0.8785 2.2120
C 0.1874 2.7517 -1.0452
H 0.4915 -0.4429 -2.5569
H -1.7759 2.0153 -1.2030
H -1.2264 2.0471 1.0910
C -0.7727 1.6869 -1.4783
N 0.0183 3.4592 0.0469
H -0.7350 1.5760 -2.5603
C -0.8306 0.1296 0.5129
S 1.6452 3.1579 -1.8111
C 0.4844 -1.8652 -0.9541
H 1.0016 -2.6275 -1.5210
C -0.4579 0.3646 -0.8219
C 0.0954 -2.1121 0.3600
O 0.7294 -3.3593 2.3648
N -1.5315 1.0933 1.2321
H -0.8412 -1.3102 2.1062
H -0.5412 -4.0588 0.9852
N 1.9825 4.2864 -0.6106
H 1.1253 -3.9813 0.4206
N 1.0513 4.3109 0.2609

**COCCC(=O)c1ccc(C)cc1, C11H14O2**

Harmonic vibrations (cm^-1): 30, 35, 64, 78, 97, 100, 139, 194, 234, 257, 266, 326, 354, 412, 423, 464, 522, 578, 604, 646, 722, 770, 803, 832, 848, 862, 975, 995, 1002, 1007, 1019, 1039, 1064, 1077, 1107, 1131, 1174, 1185, 1200, 1220, 1227, 1242, 1256, 1314, 1328, 1337, 1363, 1418, 1431, 1440, 1471, 1485, 1497, 1500, 1500, 1514, 1529, 1551, 1619, 1659, 1735, 2995, 3007, 3040, 3042, 3045, 3052, 3090, 3108, 3131, 3141, 3176, 3177, 3201, 3208
Zero-point energy: 6.180 eV
Entropy at 298.15 K (vibrations below 60 cm^-1 counted as 60): 489.3 J/(mol K)
Rotational constants (GHz): 2.682, 0.295, 0.268

27
COCCC(=O)c1ccc(C)cc1 C11H14O2
H 1.0733 -1.4709 -0.8041
C 0.2864 3.4441 0.6793
H -1.2377 -5.2903 -1.4954
C -0.5324 1.4102 1.7068
C -0.1523 0.6700 0.5858
H -0.9999 0.8920 2.5317
H 0.1927 -3.4871 0.3883
H 0.3628 -5.5667 -0.7753
C 0.4464 1.3284 -0.4880
C 0.6607 2.7007 -0.4385
C 0.5489 4.9210 0.7454
H -1.3946 -3.2084 -0.3255
H 1.1220 3.2007 -1.2801
H -0.1922 5.4231 1.3644
C -0.4091 -0.7993 0.5816
H 0.1783 -5.5322 -2.5429
O -0.9383 -1.3407 1.5338
C -0.3154 2.7777 1.7498
C 0.0025 -1.5992 -0.6320
O 0.0971 -3.7149 -1.6648
H 0.7455 0.7787 -1.3691
C -0.3205 -3.0667 -0.4824
C -0.1667 -5.0971 -1.6098
H -0.6186 3.3419 2.6223
H 1.5300 5.1158 1.1803
H -0.5006 -1.1996 -1.5153
H 0.5315 5.3690 -0.2463

**CS(=O)(=O)[C@@H]1CNC[C@@H]2CCC[C@@H](CCO)[C@H]21, C12H23NO3S**

Harmonic vibrations (cm^-1): 9, 53, 76, 119, 143, 151, 182, 189, 206, 234, 247, 253, 268, 296, 336, 338, 360, 386, 403, 425, 452, 467, 477, 514, 531, 550, 562, 609, 665, 751, 788, 796, 834, 843, 862, 884, 889, 908, 949, 962, 971, 982, 994, 1016, 1029, 1050, 1076, 1080, 1089, 1100, 1112, 1136, 1143, 1159, 1164, 1189, 1192, 1212, 1219, 1234, 1253, 1271, 1282, 1288, 1302, 1321, 1337, 1342, 1350, 1352, 1357, 1366, 1374, 1387, 1393, 1397, 1409, 1412, 1423, 1436, 1449, 1462, 1468, 1484, 1486, 1491, 1496, 1503, 1507, 1512, 1518, 2935, 2980, 2993, 3004, 3011, 3020, 3027, 3031, 3038, 3060, 3063, 3066, 3071, 3075, 3079, 3081, 3088, 3092, 3094, 3162, 3182, 3536, 3731
Zero-point energy: 9.668 eV
Entropy at 298.15 K (vibrations below 60 cm^-1 counted as 60): 533.0 J/(mol K)
Rotational constants (GHz): 0.532, 0.402, 0.295

40
CS(=O)(=O)[C@@H]1CNC[C@@H]2CCC[C@@H](CCO)[C@H]21 C12H23NO3S
S -1.8051 0.5572 -1.8086
H -0.8015 -0.9113 3.0322
H -2.4147 0.8276 -4.0092
H -1.4019 -0.0354 0.8640
H -0.7464 1.6708 2.4864
O -1.3984 1.9406 -1.7465
C 0.3198 -1.2395 1.2314
C -0.2387 -2.6116 0.9127
C -1.0158 -1.9464 -1.2358
H 0.3644 -0.3065 -1.5967
N -0.1201 -2.8383 -0.5203
H 2.0627 0.2910 -0.3178
H 0.8137 2.4669 2.3768
C 0.9005 0.4107 3.0389
C -0.3912 -0.1241 0.4438
H -0.3580 -3.7946 -0.7455
H 0.7332 -1.7305 3.2862
H -0.2240 1.9988 0.1878
H 1.7224 3.3040 -0.4835
C 2.0339 2.3333 -0.8839
H -0.9887 -2.2100 -2.2926
C 1.7858 1.2408 0.1443
H 0.4470 2.2349 -2.0115
O -3.0903 0.2058 -1.2763
H -1.2839 -2.6738 1.2563
C 0.3403 1.2137 0.6884
H -2.0534 -2.0295 -0.8862
H 1.3708 -1.2584 0.9285
O 1.3925 2.0769 -2.1218
C -1.7574 0.1130 -3.5189
H -2.1282 -0.8971 -3.6577
H 3.0991 2.3939 -1.1043
H -0.7393 0.2268 -3.8842
H 0.3345 -3.3731 1.4421
C 0.2488 -0.9298 2.7225
C 0.2963 1.5233 2.1898
H 0.7893 0.6467 4.0980
H 2.4870 1.3906 0.9695
C -0.5591 -0.4942 -1.0442
H 1.9740 0.3367 2.8460

**CS(=O)(=O)[C@@H]1CNC[C@H]2CCC[C@@H](CCO)[C@@H]21, C12H23NO3S**

Harmonic vibrations (cm^-1): 31, 55, 68, 88, 118, 127, 160, 187, 221, 242, 242, 263, 287, 295, 315, 328, 342, 355, 381, 389, 416, 443, 475, 486, 505, 522, 575, 594, 632, 695, 777, 791, 833, 848, 857, 873, 921, 936, 957, 964, 979, 990, 1019, 1027, 1034, 1042, 1058, 1087, 1101, 1106, 1118, 1123, 1139, 1156, 1166, 1176, 1187, 1197, 1236, 1241, 1261, 1278, 1284, 1289, 1310, 1320, 1331, 1337, 1344, 1350, 1354, 1356, 1371, 1382, 1387, 1397, 1398, 1400, 1414, 1430, 1435, 1457, 1477, 1483, 1487, 1488, 1493, 1499, 1504, 1512, 1520, 2927, 2939, 2954, 3004, 3010, 3010, 3018, 3022, 3033, 3048, 3051, 3058, 3065, 3077, 3079, 3082, 3098, 3117, 3124, 3164, 3183, 3543, 3835
Zero-point energy: 9.644 eV
Entropy at 298.15 K (vibrations below 60 cm^-1 counted as 60): 544.1 J/(mol K)
Rotational constants (GHz): 0.499, 0.395, 0.262

40
CS(=O)(=O)[C@@H]1CNC[C@H]2CCC[C@@H](CCO)[C@@H]21 C12H23NO3S
H 0.2998 -0.2323 3.2263
O 2.3888 3.1710 2.6135
C 0.4268 -0.3960 -0.2266
C -0.5515 -2.1743 -1.7175
C -0.5637 -2.4866 0.7693
H -1.6401 -1.0066 -0.3147
H -1.6649 -1.3236 2.1988
H 0.3939 -2.7411 -1.7464
O -0.4991 2.7660 -0.4801
C 0.4023 -0.7336 2.2636
H -0.6072 -2.5187 2.9282
H 1.3840 -1.2212 2.2663
N -0.6283 -1.1940 -2.7914
C -0.6799 -1.7931 2.1171
H 1.4702 -0.8459 -2.7446
H 1.3900 -0.9287 -0.2679
H -0.6628 -1.6561 -3.6894
H -0.5589 0.8668 1.2099
H 0.4037 2.5627 2.6284
H 1.3965 1.1236 -1.4233
H -1.3445 -3.2415 0.6517
C 0.5155 -0.2967 -2.7460
H 2.2174 3.7633 1.8785
C 0.4800 0.5278 -1.4627
H -2.4590 0.4262 -2.1725
H 2.4849 0.7578 1.3260
C 1.5326 1.2966 1.3123
H -1.3693 -2.8874 -1.8275
C -2.3460 1.2437 -1.4666
H 0.3972 -3.0091 0.7104
C -0.6555 -1.4785 -0.3683
C 1.4128 2.1417 2.5701
H -2.5310 0.9301 -0.4438
S -0.7069 1.8847 -1.5985
O -0.5595 2.4067 -2.9287
H 0.4984 0.3627 -3.6099
H -2.9834 2.0873 -1.7239
H 1.5814 1.5497 3.4670
C 0.3804 0.3070 1.1402
H 1.5550 1.9896 0.4726

**COc1ccc(/C=C/C=C\CC#N)cc1, C13H13NO**

Harmonic vibrations (cm^-1): 16, 19, 53, 68, 101, 130, 158, 177, 204, 263, 270, 280, 348, 358, 408, 416, 444, 467, 523, 554, 584, 612, 650, 722, 752, 781, 820, 838, 864, 874, 925, 947, 951, 967, 976, 1006, 1012, 1028, 1082, 1130, 1145, 1183, 1196, 1214, 1228, 1240, 1272, 1285, 1307, 1321, 1337, 1348, 1354, 1441, 1459, 1471, 1480, 1507, 1517, 1554, 1620, 1654, 1662, 1695, 2298, 3024, 3054, 3093, 3123, 3138, 3154, 3162, 3174, 3175, 3187, 3190, 3208, 3222
Zero-point energy: 6.166 eV
Entropy at 298.15 K (vibrations below 60 cm^-1 counted as 60): 508.9 J/(mol K)
Rotational constants (GHz): 1.930, 0.177, 0.165

28
COc1ccc(/C=C/C=C\CC#N)cc1 C13H13NO
C -0.5463 -0.2592 -0.5022
C 5.3888 1.6028 1.4087
C 1.7350 0.7916 -0.4452
H 4.8454 2.0474 -1.2637
H 2.9516 1.0008 -2.2071
H -2.2571 -0.5661 2.4317
C -2.9917 -1.1944 0.5256
C 4.0135 1.8056 -0.6160
C 2.9350 1.2054 -1.1426
C -1.5132 -0.8242 -1.3307
N 6.3489 1.1371 1.8531
H -3.4472 -1.7232 -1.5158
H -1.3153 -0.9042 -2.3920
H 4.2689 3.2784 0.9187
C -2.0345 -0.6298 1.3763
O -4.1345 -1.6150 1.1232
C 0.7062 0.2072 -1.0879
H 3.3283 1.8898 1.4309
H -0.1138 0.2541 1.5514
H 0.8006 0.0577 -2.1593
C -2.7292 -1.2921 -0.8361
C 4.1799 2.1941 0.8273
C -0.8362 -0.1727 0.8698
C -5.1167 -2.1982 0.2884
H 1.6726 0.9575 0.6227
H -4.7337 -3.0936 -0.2036
H -5.4642 -1.4898 -0.4653
H -5.9409 -2.4671 0.9397